**Calculated proton affinities of CS(=O)CC(O)C(O)CCO (gas phase, 298.15 K, from a machine-learned potential, ±2 kJ/mol)**

{"ion_formed": "CS(=[OH+])CC(O)C(O)CCO", "atom": "O", "proton_affinity_kj_per_mol": 936.5}